Conformers (computed, gas phase, atoms numbered as in the SMILES, hydrogens last, machine-learned potential, ±0.4 kJ/mol)

CS(=O)(=O)CNC(=O)NCCc1ccccc1

conformer: shape, ΔE (kJ/mol)
- 1: C1-S2-C5-N6 71°; S2-C5-N6-C7 -90°; C5-N6-C7-O8 -14°; N6-C7-N9-C10 -178°; C7-N9-C10-C11 113°, 0.0
- 2: C1-S2-C5-N6 -73°; S2-C5-N6-C7 92°; C5-N6-C7-O8 11°; N6-C7-N9-C10 -166°; C7-N9-C10-C11 74°, 0.3
- 3: C1-S2-C5-N6 -72°; S2-C5-N6-C7 91°; C5-N6-C7-O8 10°; N6-C7-N9-C10 -169°; C7-N9-C10-C11 -169°, 3.8
- 4: C1-S2-C5-N6 -72°; S2-C5-N6-C7 92°; C5-N6-C7-O8 10°; N6-C7-N9-C10 -170°; C7-N9-C10-C11 75°, 5.4
- 5: C1-S2-C5-N6 49°; S2-C5-N6-C7 93°; C5-N6-C7-O8 153°; N6-C7-N9-C10 -170°; C7-N9-C10-C11 64°; hydrogen bond N9-H···O3 1.95 Å, 6.4

C=C[C@@H](OC/C=C/O)C(=O)O

- 1: C1-C2-C3-O4 122°; C2-C3-O4-C5 -71°; C3-O4-C5-C6 -67°; O4-C5-C6-C7 116°; C6-C7-O8-H20 0°; hydrogen bond O11-H···O4 1.87 Å, 0.0
- 2: C1-C2-C3-O4 0°; C2-C3-O4-C5 -152°; C3-O4-C5-C6 -63°; O4-C5-C6-C7 116°; C6-C7-O8-H20 1°, 3.3
- 3: C1-C2-C3-O4 -1°; C2-C3-O4-C5 -167°; C3-O4-C5-C6 175°; O4-C5-C6-C7 113°; C6-C7-O8-H20 2°, 4.3
- 4: C1-C2-C3-O4 132°; C2-C3-O4-C5 -171°; C3-O4-C5-C6 -176°; O4-C5-C6-C7 -113°; C6-C7-O8-H20 -1°, 7.7
- 5: C1-C2-C3-O4 121°; C2-C3-O4-C5 -76°; C3-O4-C5-C6 175°; O4-C5-C6-C7 112°; C6-C7-O8-H20 178°; hydrogen bond O11-H···O4 1.86 Å, 8.3

CC[C@H]1C=C[C@H]([S@@](C)=O)C=C1

- 1: C1-C2-C3-C4 -63°; C5-C6-S7-C8 -58°, 0.0
- 2: C1-C2-C3-C4 63°; C5-C6-S7-C8 -57°, 1.9
- 3: C1-C2-C3-C4 -62°; C5-C6-S7-C8 63°, 5.2
- 4: C1-C2-C3-C4 172°; C5-C6-S7-C8 63°, 7.3
- 5: C1-C2-C3-C4 -62°; C5-C6-S7-C8 180°, 8.0

O=C1OCC[C@@H]1c1cccs1

- 1: C5-C6-C7-C8 -134°, 0.0
- 2: C5-C6-C7-C8 -119°, 0.6

Cc1ccc(NC(N)=S)cc1

- 1: C4-C5-N6-C7 130°; C5-N6-C7-N8 2°; N6-C7-N8-H18 -170°, 0.0
- 2: C4-C5-N6-C7 -129°; C5-N6-C7-N8 -2°; N6-C7-N8-H18 17°, 0.1
- 3: C4-C5-N6-C7 -50°; C5-N6-C7-N8 -177°; N6-C7-N8-H18 -171°, 13.1

CC(=O)/C=C(/O)Br

- 1: C1-C2-C4-C5 -178°; C4-C5-O6-H12 -180°, 0.0
- 2: C1-C2-C4-C5 1°; C4-C5-O6-H12 -179°, 5.5
- 3: C1-C2-C4-C5 0°; C4-C5-O6-H12 0°, 8.9